Calculated tautomeric equilibria (gas phase, 298.15 K, machine-learned potential, ±0.3 kcal/mol)

| tautomer A | tautomer B | ΔH (A to B) (kcal/mol) | ΔG (A to B) (kcal/mol) | B at equilibrium (%) |
| --- | --- | --- | --- | --- |
| CC(=O)C(O)=CCl | CC(=O)C(=O)CCl | -0.7 | -1.7 | 95 |
| C=C(O)C(O)=CCl | CC(=O)C(=O)CCl | -13.1 | -14.4 | >99 |
| C=C(O)C(=O)CCl | CC(=O)C(=O)CCl | -5.2 | -6.3 | >99 |